Reaction enthalpies from bond strengths, computed (isolated molecules, 298.15 K, bond dissociation enthalpies in kJ/mol, ±2 kJ/mol)

C=Cc1ncc(SC)cn1 + hydrogen peroxide (OO) -> CSc1cnc(O)nc1 + vinyl alcohol (C=CO); broken C-C in C=Cc1ncc(SC)cn1 484.1, O-O in hydrogen peroxide (OO) 209.5; formed C-O in CSc1cnc(O)nc1 494.9, C-O in vinyl alcohol (C=CO) 458.8; ΔH 693.6 - 953.7 = -260.1 kJ/mol